Isomers, computed (gas phase, 298.15 K)

C8H15N3O3S (±3 kJ/mol)

isomer: relative enthalpy (kJ/mol)
CN(C)COc1nc(COCCO)ns1: 100.5
OCCN[C@@H](O)Cc1nnc(CCO)s1: 65.2
CN(C)c1c[nH]c(CCO)c1S(N)(=O)=O: 46.2
CCOCCc1nc(N)c(S(C)(=O)=O)[nH]1: 0.0

C13H14 (±1 kJ/mol)

C=C/C=C\C=C/c1ccc(C)cc1: 16.9
C=C/C=C/C=C\c1ccc(C)cc1: 10.1
C=C/C=C\C=C\c1ccc(C)cc1: 6.3
C=C/C=C/C=C/c1ccc(C)cc1: 0.0

C8H13NO (±1.9 kJ/mol)

C#CCCC(=O)CN(C)C: 9.8
CC#CCC(=O)CN(C)C: 0.0

C8H10O6 (±1 kJ/mol)

COC(=O)CC(=O)/C=C(/O)OC(C)=O: 29.8
COC(=O)CC(=O)/C=C(\O)OC(C)=O: 0.0

C2HFN2O (±1.2 kJ/mol)

Fc1cnon1: 122.9
Fc1ncno1: 0.0

C18H18 (±1.2 kJ/mol)

C=C(C)c1cccc(/C=C\c2ccc(C)cc2)c1: 8.7
C=C(C)c1cccc(/C=C/c2ccc(C)cc2)c1: 0.0